Acidities, calculated (isolated molecules, 298.15 K, ±2 kJ/mol):

**CC(=O)c1ccc2ccc(C=O)cc2n1**

| ion formed | atom | deprotonation enthalpy (kJ/mol) |
| --- | --- | --- |
| [CH2-]C(=O)c1ccc2ccc(C=O)cc2n1 | C | 1484 |

**CC(=O)c1ccc2ccc(C=O)nc2c1**

| ion formed | atom | deprotonation enthalpy (kJ/mol) |
| --- | --- | --- |
| [CH2-]C(=O)c1ccc2ccc(C=O)nc2c1 | C | 1483 |

**CC(=O)c1ccc2ccc(CO)cc2n1**

| ion formed | atom | deprotonation enthalpy (kJ/mol) |
| --- | --- | --- |
| [CH2-]C(=O)c1ccc2ccc(CO)cc2n1 | C | 1501 |
| CC(=O)c1ccc2ccc(C[O-])cc2n1 | O | 1512 |

**CC(=O)c1ccc2ccc(CO)nc2c1**

| ion formed | atom | deprotonation enthalpy (kJ/mol) |
| --- | --- | --- |
| [CH2-]C(=O)c1ccc2ccc(CO)nc2c1 | C | 1493 |
| CC(=O)c1ccc2ccc(C[O-])nc2c1 | O | 1522 |

**CC(=O)c1ccc2ccc(Cl)cc2n1**

| ion formed | atom | deprotonation enthalpy (kJ/mol) |
| --- | --- | --- |
| [CH2-]C(=O)c1ccc2ccc(Cl)cc2n1 | C | 1495 |

**CC(=O)c1ccc2ccc(Cl)nc2c1**

| ion formed | atom | deprotonation enthalpy (kJ/mol) |
| --- | --- | --- |
| [CH2-]C(=O)c1ccc2ccc(Cl)nc2c1 | C | 1491 |

**CC(=O)c1ccc2ccc(N)nc2c1**

| ion formed | atom | deprotonation enthalpy (kJ/mol) |
| --- | --- | --- |
| CC(=O)c1ccc2ccc([NH-])nc2c1 | N | 1462 |
| [CH2-]C(=O)c1ccc2ccc(N)nc2c1 | C | 1515 |

**CC(=O)c1ccc2ccc(O)cc2n1**

| ion formed | atom | deprotonation enthalpy (kJ/mol) |
| --- | --- | --- |
| CC(=O)c1ccc2ccc([O-])cc2n1 | O | 1402 |
| [CH2-]C(=O)c1ccc2ccc(O)cc2n1 | C | 1508 |

**CC(=O)c1ccc2ccc(S(C)(=O)=O)cc2n1**

| ion formed | atom | deprotonation enthalpy (kJ/mol) |
| --- | --- | --- |
| [CH2-]C(=O)c1ccc2ccc(S(C)(=O)=O)cc2n1 | C | 1479 |
| [CH2-]S(=O)(=O)c1ccc2ccc(C(C)=O)nc2c1 | C | 1488 |

**CC(=O)c1ccc2ccc(S)cc2n1**

| ion formed | atom | deprotonation enthalpy (kJ/mol) |
| --- | --- | --- |
| CC(=O)c1ccc2ccc([S-])cc2n1 | S | 1377 |
| [CH2-]C(=O)c1ccc2ccc(S)cc2n1 | C | 1501 |

**CC(=O)c1ccc2ccc(S)nc2c1**

| ion formed | atom | deprotonation enthalpy (kJ/mol) |
| --- | --- | --- |
| CC(=O)c1ccc2ccc([S-])nc2c1 | S | 1382 |
| [CH2-]C(=O)c1ccc2ccc(S)nc2c1 | C | 1498 |

**CC(=O)c1ccc2ccccc2n1**

| ion formed | atom | deprotonation enthalpy (kJ/mol) |
| --- | --- | --- |
| [CH2-]C(=O)c1ccc2ccccc2n1 | C | 1508 |